Heats of reaction, calculated (gas phase, 298.15 K, ±0.03 eV):

| reaction | heat of reaction (eV) | Gibbs energy of reaction (eV) |
| --- | --- | --- |
| cyclohexanol, OC1CCCCC1 -> cyclohexanone, O=C1CCCCC1 + hydrogen, [H][H] | 0.641 | 0.251 |
| cyclohexanol, OC1CCCCC1 + chlorine, ClCl -> OC1(Cl)CCCCC1 + hydrogen chloride, Cl | -1.580 | -1.536 |
| OCC1CCC(Br)CC1 -> OCC1CC=CCC1 + hydrogen bromide, Br | 0.799 | 0.324 |
| OCC1CCC(Br)CC1 + chlorine, ClCl -> OC(Cl)C1CCC(Br)CC1 + hydrogen chloride, Cl | -1.493 | -1.452 |
| OCC1CCC(C2CC2)CC1 -> O=CC1CCC(C2CC2)CC1 + hydrogen, [H][H] | 0.724 | 0.348 |
| OCC1CCC(C2CC2)CC1 -> C=C1CCC(C2CC2)CC1 + water, O | 0.290 | -0.185 |
| OCC1CCC(Cl)CC1 + water, O -> OCC1CCC(O)CC1 + hydrogen chloride, Cl | 0.258 | 0.279 |
| OCC1CCC(Cl)CC1 -> OCC1CC=CCC1 + hydrogen chloride, Cl | 0.717 | 0.243 |
| OCC1CCC(S)CC1 + chlorine, ClCl -> OCC1CCC(S)(Cl)CC1 + hydrogen chloride, Cl | -1.308 | -1.266 |
| OCC1CCC(S)CC1 -> C=C1CCC(S)CC1 + water, O | 0.300 | -0.175 |
| OCCC1CCC(C2CO2)CC1 -> C=CC1CCC(C2CO2)CC1 + water, O | 0.294 | -0.206 |
| (4-pyridyl)cyclohexane, c1cc(C2CCCCC2)ccn1 + nitric acid, O[N+](=O)[O-] -> O=[N+]([O-])c1cc(C2CCCCC2)ccn1 + water, O | -1.281 | -1.219 |
| (4-pyridyl)cyclohexane, c1cc(C2CCCCC2)ccn1 + nitric acid, O[N+](=O)[O-] -> O=[N+]([O-])c1cnccc1C1CCCCC1 + water, O | -1.142 | -1.071 |